Bonds broken and formed, computed (isolated molecules, 298.15 K, bond dissociation enthalpies in kJ/mol, machine-learned potential, ±2 kJ/mol)

CC(=O)Oc1cscc1C(C)=O + chloromethane (CCl) -> methyl acetate (COC(C)=O) + CC(=O)c1cscc1Cl
Broken: O-C in CC(=O)Oc1cscc1C(C)=O 421.2, C-Cl in chloromethane (CCl) 349.7
Formed: O-C in methyl acetate (COC(C)=O) 364.8, C-Cl in CC(=O)c1cscc1Cl 398.7
ΔH = 770.9 - 763.5 = 7.4 kJ/mol

O=[N+]([O-])C1CC(S)CO1 + chlorine (ClCl) -> hydrogen chloride (Cl) + O=[N+]([O-])C1CC(S)C(Cl)O1
Broken: H-C in O=[N+]([O-])C1CC(S)CO1 397.8, Cl-Cl in chlorine (ClCl) 242.0
Formed: H-Cl in hydrogen chloride (Cl) 431.1, C-Cl in O=[N+]([O-])C1CC(S)C(Cl)O1 340.4
ΔH = 639.8 - 771.5 = -131.7 kJ/mol